Calculated geometry (isolated molecules, Å, at the energy minimum)

24
C9H12N2O
C -3.2479 1.6064 0.9122
H -1.2135 2.2713 1.1800
H -0.0248 -1.5074 1.1636
H 4.0528 0.6612 -0.8211
C -1.3389 0.4580 0.0444
C 2.7938 -0.9663 -0.8058
H -3.6811 2.4293 1.4666
N 3.3674 0.2511 -0.1995
C -1.8674 1.5247 0.7571
H 2.0775 -2.5101 0.6209
H -1.8743 -1.3248 -1.0490
H 0.3291 0.2616 -1.2347
C 0.6189 -1.0287 0.4357
H 2.3034 -0.6613 -1.7314
H -4.2989 -1.0128 -0.6752
C -2.2302 -0.4734 -0.4830
C 0.1441 0.2839 -0.1516
H 1.7688 1.2128 0.2887
C -3.5904 -0.3002 -0.2730
N -4.1124 0.7201 0.4154
C 1.7946 -1.5862 0.1318
O 0.8189 1.3851 0.4222
H 3.5561 -1.7026 -1.0688
H 3.8544 0.0084 0.6545
SMILES: NC/C=C\[C@H](O)c1ccncc1